Distorted molecules: calculated positions (Å) and forces (eV/Å, ±0.009); atoms in the order of the SMILES, hydrogens last

# NC/C(O)=C\c1ccncc1

Energy above the relaxed shape: 2.42 eV

21
positions, forces
N 1.31 -2.88 1.21 -1.12 2.13 -1.71
C 1.13 -1.38 0.69 4.03 -1.81 6.84
C 0.72 -1.37 -0.59 -3.68 -0.76 -8.19
O 0.97 -2.49 -1.42 0.74 0.84 1.97
C -0.06 -0.46 -1.23 -1.10 -0.92 -3.32
C -0.56 0.78 -0.73 3.12 -0.14 2.32
C 0.23 1.51 0.18 0.45 0.30 0.27
C -0.33 2.69 0.70 6.74 0.42 4.56
N -1.44 3.20 0.56 -6.57 0.44 -3.70
C -2.25 2.51 -0.41 2.25 -0.33 1.07
C -1.78 1.30 -0.99 -3.34 2.52 -0.19
H 1.98 -2.95 1.94 -0.05 0.22 0.44
H 0.38 -3.17 1.50 0.34 -0.23 0.32
H 0.55 -0.76 1.38 -0.08 -0.25 -0.26
H 2.18 -1.00 0.75 -0.50 -0.11 0.10
H 1.40 -3.08 -0.77 -0.11 -0.30 -0.39
H -0.44 -0.69 -2.38 1.25 0.17 3.13
H 1.26 1.22 0.54 -1.40 0.30 -0.85
H 0.34 3.34 1.57 -1.37 -2.08 -2.47
H -3.22 2.91 -0.72 0.41 -0.04 0.50
H -2.49 0.81 -1.62 -0.01 -0.35 -0.46

Bond to hydrogen, length, relaxed length, force on H away from its neighbour:
N1–H12 0.99 1.00 0.27
N1–H13 1.02 1.01 -0.15
C2–H14 1.09 1.09 -0.26
C2–H15 1.12 1.09 -0.50
O4–H16 0.98 0.97 -0.13
C5–H17 1.23 1.07 -3.34
C7–H18 1.13 1.08 -1.63
C8–H19 1.28 1.07 -3.46
C10–H20 1.09 1.08 -0.52
C11–H21 1.07 1.07 0.44

# N#CC[C@H](C#N)C[SiH3]

Energy above the relaxed shape: 1.27 eV

16
positions, forces
N 2.03 1.52 2.46 0.55 3.28 2.60
C 1.84 0.68 1.74 -0.44 -5.91 -4.18
C 1.65 -0.63 0.82 -1.78 6.84 -1.46
C 0.15 -0.59 0.33 0.43 -1.26 1.75
C 0.03 -1.84 -0.46 0.25 6.30 3.84
N -0.17 -2.75 -1.05 -0.96 -5.85 -3.75
C -0.24 0.65 -0.39 1.84 -0.90 -5.02
Si -1.98 0.76 -1.05 0.00 0.07 0.95
H 2.24 -0.50 -0.10 0.19 -0.08 0.66
H 1.90 -1.42 1.35 0.97 -3.34 2.15
H -0.53 -0.64 1.22 0.61 -0.49 -0.54
H 0.04 1.52 0.10 0.32 1.74 1.62
H 0.50 0.75 -1.37 -1.73 -0.33 2.02
H -2.83 0.58 0.14 -0.26 0.12 0.12
H -2.20 2.08 -1.64 -0.02 0.25 -0.18
H -2.33 -0.31 -1.94 0.04 -0.44 -0.58

Bond to hydrogen, length, relaxed length, force on H away from its neighbour:
C3–H9 1.10 1.09 -0.46
C3–H10 0.98 1.09 4.09
C4–H11 1.12 1.10 -0.78
C7–H12 1.04 1.09 2.31
C7–H13 1.23 1.09 -2.67
Si8–H14 1.47 1.48 0.23
Si8–H15 1.46 1.48 0.30
Si8–H16 1.44 1.47 0.68

# C=C/C=C(\C(=O)C1CC1)c1ccncc1

Energy above the relaxed shape: 6.56 eV

28
positions, forces
C 0.60 2.78 -3.26 -3.22 -0.50 0.35
C -0.15 1.99 -2.34 2.99 1.81 -1.65
C 0.56 1.06 -1.53 4.19 -2.83 1.06
C 0.30 0.14 -0.48 -5.87 5.98 -7.02
C -1.34 0.20 -0.29 11.08 -1.92 9.16
O -2.11 0.35 -1.07 -7.62 1.31 -7.88
C -1.46 0.13 1.16 -8.88 -0.06 -0.84
C -2.87 -0.76 1.53 5.92 5.88 7.39
C -2.91 0.87 1.65 3.42 -3.40 2.83
C 1.21 -0.71 0.06 -6.23 -2.26 -0.83
C 0.68 -1.96 0.36 0.31 -4.13 2.82
C 1.52 -2.76 1.13 1.91 0.86 -1.28
N 2.92 -2.41 1.35 -3.35 -4.08 1.17
C 3.34 -1.30 0.98 -6.80 4.05 -3.30
C 2.34 -0.24 0.31 8.92 -5.69 4.64
H -0.07 3.48 -3.87 1.43 -0.89 0.83
H 1.68 2.70 -3.54 -1.08 -0.18 0.66
H -1.16 2.14 -2.15 -1.27 0.48 -0.26
H 1.66 1.01 -1.92 -1.76 0.18 0.93
H -0.69 0.15 1.82 2.35 -0.27 1.85
H -3.42 -1.15 0.85 -2.85 -2.53 -4.30
H -2.65 -1.28 2.56 -0.97 0.98 -2.37
H -2.82 1.38 2.73 -0.40 -1.36 -2.67
H -3.34 1.41 0.86 -0.76 0.65 -0.92
H -0.39 -2.38 0.21 1.90 1.40 -0.11
H 1.33 -3.77 1.46 -0.39 0.12 0.05
H 4.25 -1.07 1.20 5.46 1.60 0.93
H 2.76 0.60 0.06 1.57 4.80 -1.23

Bond to hydrogen, length, relaxed length, force on H away from its neighbour:
C1–H16 1.14 1.08 -1.82
C1–H17 1.12 1.09 -1.20
C2–H18 1.04 1.08 1.26
C3–H19 1.17 1.08 -1.98
C7–H20 1.01 1.08 2.98
C8–H21 0.96 1.09 5.72
C8–H22 1.17 1.07 -2.69
C9–H23 1.20 1.08 -3.02
C9–H24 1.05 1.09 1.34
C11–H25 1.16 1.09 -2.25
C12–H26 1.08 1.08 -0.03
C14–H27 0.96 1.08 5.75
C15–H28 0.97 1.07 5.14

# O=C/C=C/C=C/C=C/c1ccncc1

Energy above the relaxed shape: 6.46 eV

25
positions, forces
O -2.50 -3.17 -5.89 1.29 2.38 2.61
C -1.79 -2.38 -5.17 -0.91 -3.96 -4.89
C -1.87 -2.22 -3.78 -0.77 1.10 1.99
C -1.02 -1.31 -3.19 2.86 -0.59 -6.02
C -0.89 -1.01 -1.92 -0.60 0.41 8.32
C 0.12 -0.19 -1.24 -12.65 -7.90 4.95
C 0.03 -0.02 0.13 2.34 3.15 2.25
C 0.94 0.87 0.72 -3.32 -1.79 2.12
C 0.96 1.29 2.21 -0.62 -3.47 -8.80
C 0.07 0.74 3.03 -3.58 -1.68 8.42
C 0.20 1.17 4.46 1.75 1.42 -4.42
N 1.22 2.14 4.87 -7.88 -4.85 3.66
C 1.95 2.25 3.93 11.19 5.57 -4.39
C 2.05 1.92 2.53 1.66 3.44 4.21
H -0.92 -2.02 -5.77 -0.34 0.70 0.98
H -2.68 -2.70 -3.18 0.84 0.44 -0.82
H -0.10 -0.91 -3.83 -2.20 -0.63 0.64
H -1.71 -1.62 -1.28 1.90 1.84 -0.90
H 0.71 0.09 -1.82 9.61 5.03 -8.08
H -0.77 -0.35 0.78 -0.09 -0.44 -0.61
H 1.74 1.27 0.22 1.70 0.83 -1.65
H -0.76 -0.12 2.97 2.15 2.35 -0.82
H -0.56 0.89 5.08 -1.38 -0.62 1.94
H 2.92 2.96 4.25 -2.07 -1.48 -0.91
H 2.80 2.52 1.96 -0.88 -1.27 0.20

Bond to hydrogen, length, relaxed length, force on H away from its neighbour:
C2–H15 1.12 1.11 -0.57
C3–H16 1.12 1.08 -1.24
C4–H17 1.19 1.09 -2.26
C5–H18 1.21 1.09 -2.70
C6–H19 0.87 1.10 13.47
C7–H20 1.08 1.09 -0.17
C8–H21 1.02 1.09 2.46
C10–H22 1.20 1.09 -3.14
C11–H23 1.02 1.08 2.38
C13–H24 1.24 1.08 -2.69
C14–H25 1.12 1.08 -1.38

# C1=C([C@H]2CO2)[C@H]1Cc1ccccc1

Energy above the relaxed shape: 0.48 eV

25
positions, forces
C 0.82 0.69 3.02 -0.11 0.03 0.80
C 1.36 0.53 1.85 -0.09 0.23 -0.64
C 2.52 0.27 0.99 -1.11 0.60 -0.79
C 2.34 -0.09 -0.42 0.80 -0.79 -0.21
O 2.72 1.22 -0.11 0.30 0.11 1.00
C -0.08 1.00 1.85 0.04 0.46 -0.42
C -1.22 0.05 1.44 -0.19 1.12 0.30
C -1.31 -0.16 -0.05 1.40 -4.51 1.95
C -1.37 0.82 -0.94 -1.20 4.14 0.13
C -1.42 0.63 -2.29 0.59 -0.22 -1.51
C -1.25 -0.66 -2.79 0.05 -0.03 0.75
C -1.08 -1.72 -1.92 -0.34 0.54 2.39
C -1.11 -1.51 -0.52 -0.22 0.80 -0.83
H 0.93 0.66 4.11 -0.09 0.00 -0.61
H 3.39 -0.04 1.50 0.95 -0.13 0.30
H 3.13 -0.71 -0.90 -0.69 0.44 0.30
H 1.35 -0.16 -0.80 -0.47 -0.32 -0.27
H -0.26 2.07 1.59 0.13 -0.86 0.26
H -2.18 0.50 1.78 0.35 -0.23 0.10
H -1.06 -0.88 1.99 -0.19 -0.12 -0.25
H -1.50 1.86 -0.55 0.24 -0.96 -0.50
H -1.48 1.47 -2.98 -0.10 -0.24 0.25
H -1.19 -0.89 -3.80 -0.12 0.11 -1.53
H -0.97 -2.72 -2.24 0.23 -0.86 -0.65
H -0.97 -2.36 0.16 -0.18 0.69 -0.31

Bond to hydrogen, length, relaxed length, force on H away from its neighbour:
C1–H14 1.10 1.07 -0.62
C3–H15 1.06 1.08 0.97
C4–H16 1.11 1.09 -0.86
C4–H17 1.06 1.08 0.56
C6–H18 1.12 1.08 -0.91
C7–H19 1.11 1.09 -0.36
C7–H20 1.09 1.10 -0.05
C9–H21 1.12 1.09 -1.10
C10–H22 1.09 1.08 -0.34
C11–H23 1.04 1.09 1.46
C12–H24 1.06 1.09 1.04
C13–H25 1.10 1.08 -0.75

# FC(F)(F)c1ccc(CC(=S)Br)cc1

Energy above the relaxed shape: 6.89 eV

20
positions, forces
F 2.51 -1.79 -2.15 -1.28 -5.18 -6.61
C 2.83 -1.13 -1.22 3.22 9.09 5.17
F 3.79 -1.69 -0.48 -1.46 -0.93 0.56
F 3.66 0.06 -1.66 -1.60 -1.75 -0.27
C 1.55 -0.46 -0.62 3.78 -0.39 -0.88
C 0.82 -1.30 0.14 -7.03 6.49 2.22
C -0.35 -0.88 0.86 0.13 0.49 -1.31
C -0.95 0.63 0.61 11.95 -7.19 -2.02
C -1.98 0.91 1.35 -8.78 6.38 -0.36
C -3.13 0.50 0.33 -2.91 -4.69 5.14
S -4.12 -0.75 1.17 1.48 2.52 -2.53
Br -3.44 1.04 -1.39 0.38 0.38 -0.04
C 0.01 1.39 0.03 2.03 -2.73 -2.65
C 1.29 0.84 -0.75 -2.87 5.74 0.90
H 1.18 -2.15 0.29 2.73 -7.66 1.50
H -0.80 -1.69 1.57 0.36 1.84 -1.26
H -2.30 2.11 1.19 1.39 -2.39 1.50
H -2.03 0.47 2.32 -0.72 0.09 0.22
H -0.35 2.35 -0.12 0.25 2.45 -0.45
H 1.87 1.71 -1.29 -1.04 -2.55 1.19

Bond to hydrogen, length, relaxed length, force on H away from its neighbour:
C6–H15 0.94 1.07 8.25
C7–H16 1.17 1.09 -2.18
C9–H17 1.25 1.09 -2.84
C9–H18 1.07 1.09 0.20
C13–H19 1.04 1.09 2.25
C14–H20 1.18 1.08 -2.94